Computed conformers (isolated molecules, atoms numbered as in the SMILES, hydrogens last, ±0.4 kJ/mol)

CC(C)/C=C/C=C\C=C/P(C)C:

conformer: shape | energy above the lowest (kJ/mol)
1: C1-C2-C4-C5 115°; C4-C5-C6-C7 179°; C6-C7-C8-C9 -177°; C8-C9-P10-C11 123° | 0.00
2: C1-C2-C4-C5 -118°; C4-C5-C6-C7 -179°; C6-C7-C8-C9 173°; C8-C9-P10-C11 171° | 1.78
3: C1-C2-C4-C5 2°; C4-C5-C6-C7 -180°; C6-C7-C8-C9 -174°; C8-C9-P10-C11 87° | 2.76
4: C1-C2-C4-C5 118°; C4-C5-C6-C7 38°; C6-C7-C8-C9 -167°; C8-C9-P10-C11 79° | 13.20
5: C1-C2-C4-C5 -122°; C4-C5-C6-C7 -40°; C6-C7-C8-C9 168°; C8-C9-P10-C11 170° | 14.50

CC(C)C#Cc1cc(CO)c([Si](C)(C)C)cc1C(=O)O:

1: C7-C8-C9-O10 125°; C8-C9-O10-H31 -60°; C8-C11-Si12-C13 87°; C16-C17-C18-O19 -175°; C17-C18-O20-H42 -179° | 0.00
2: C7-C8-C9-O10 -125°; C8-C9-O10-H31 59°; C8-C11-Si12-C13 -87°; C16-C17-C18-O19 169°; C17-C18-O20-H42 179° | 1.18
3: C7-C8-C9-O10 125°; C8-C9-O10-H31 -58°; C8-C11-Si12-C13 87°; C16-C17-C18-O19 -15°; C17-C18-O20-H42 -179° | 2.32
4: C7-C8-C9-O10 23°; C8-C9-O10-H31 60°; C8-C11-Si12-C13 68°; C16-C17-C18-O19 175°; C17-C18-O20-H42 179° | 4.84
5: C7-C8-C9-O10 24°; C8-C9-O10-H31 62°; C8-C11-Si12-C13 -174°; C16-C17-C18-O19 -1°; C17-C18-O20-H42 180° | 6.23

CS(=O)(=O)c1nc(NC(=O)c2c[nH]cn2)no1:

1: C1-S2-C5-N6 -4°; N6-C7-N8-C9 179°; C7-N8-C9-O10 0°; N8-C9-C11-C12 -180° | 0.00
2: C1-S2-C5-N6 0°; N6-C7-N8-C9 -1°; C7-N8-C9-O10 0°; N8-C9-C11-C12 180°; hydrogen bond N8-H···N15 2.20 Å | 1.53
3: C1-S2-C5-N6 -132°; N6-C7-N8-C9 -2°; C7-N8-C9-O10 0°; N8-C9-C11-C12 180°; hydrogen bond N8-H···N15 2.20 Å | 12.33

CC(=O)c1ocnc1S(N)(=O)=O:

1: C1-C2-C4-O5 178°; N7-C8-S9-N10 2°; C8-S9-N10-H17 66° | 0.00
2: C1-C2-C4-O5 10°; N7-C8-S9-N10 132°; C8-S9-N10-H17 -74°; hydrogen bond N10-H···O3 2.04 Å | 0.30
3: C1-C2-C4-O5 6°; N7-C8-S9-N10 128°; C8-S9-N10-H17 89°; hydrogen bond N10-H···O3 2.25 Å | 5.51
4: C1-C2-C4-O5 -2°; N7-C8-S9-N10 4°; C8-S9-N10-H17 67° | 11.13
5: C1-C2-C4-O5 0°; N7-C8-S9-N10 0°; C8-S9-N10-H17 111° | 18.76